**Geometry, calculated (gas phase, Å, at the energy minimum)**

O=C(Nc1ccccn1)N[C@@H]1CCN[C@H]2CC[C@H]21, C13H18N4O

36
O=C(Nc1ccccn1)N[C@@H]1CCN[C@H]2CC[C@H]21 C13H18N4O
C -4.018 -4.677 0.735
H -1.099 1.905 -0.610
H 2.482 0.739 -1.618
C -0.638 -0.854 0.137
C 3.262 0.982 0.506
N -2.029 -4.116 -0.482
C 0.836 1.050 -0.257
N 1.733 3.695 -1.031
C 3.151 2.483 0.871
H -4.784 -3.141 2.033
N 0.450 -0.328 -0.509
H 2.046 4.636 -0.833
C 2.711 2.726 -0.602
H -4.780 -5.407 0.959
H 4.262 0.732 0.156
H 3.611 2.864 -1.203
H 2.945 0.250 1.245
H 0.740 1.190 0.821
C -2.043 -2.914 0.097
O -1.208 -0.280 1.047
H -0.013 1.976 -2.014
H -2.968 -1.530 1.457
H 0.680 -0.698 -1.416
C 0.387 3.469 -0.524
N -0.994 -2.104 -0.331
H 4.046 2.994 1.217
C -3.002 -4.971 -0.160
H -2.955 -5.937 -0.646
H 2.340 2.663 1.576
H -0.268 4.225 -0.955
C 2.291 1.243 -0.667
H 0.314 3.557 0.570
C -4.014 -3.418 1.327
H -0.388 -2.570 -0.986
C -3.016 -2.510 1.016
C -0.070 2.076 -0.927

Rotational constants (GHz): 1.352, 0.162, 0.155

NN[C@@H]1OCS[C@@H]1/C=N\[C@H](N)c1ccc(NO)c(B(O)O)c1, C11H18BN5O4S

40
NN[C@@H]1OCS[C@@H]1/C=N\[C@H](N)c1ccc(NO)c(B(O)O)c1 C11H18BN5O4S
N -0.052 -1.901 1.893
C 0.415 -1.700 -0.492
C -2.043 -0.382 1.949
H -1.455 -2.287 0.346
H -1.568 0.674 0.089
H 2.101 0.243 -5.361
N -0.144 -3.850 0.496
O 2.569 -0.320 -4.740
C 0.511 -2.237 -1.774
C -0.392 -2.424 0.572
N -0.716 1.663 1.660
H 2.243 2.310 -2.698
H 1.278 -1.990 -3.765
H -4.631 1.809 2.348
C -1.801 0.896 1.127
O 2.467 2.635 -1.819
C 1.198 -1.564 -2.778
H -1.080 3.570 1.073
O 2.490 2.062 0.412
O -3.055 1.571 1.100
H 0.823 -4.025 0.746
H 3.442 0.547 -3.240
H 0.055 -3.194 -1.981
H -0.712 -4.326 1.185
N -0.477 2.794 0.830
H -0.888 1.914 2.629
C 1.793 -0.337 -2.507
C -3.553 1.698 2.403
H -0.449 -0.683 3.442
C -0.778 -1.028 2.464
H 0.492 3.064 0.931
S -3.115 0.161 3.315
C 1.712 0.241 -1.230
N 2.478 0.405 -3.522
H -2.608 -1.070 1.325
B 2.245 1.681 -0.879
C 1.026 -0.476 -0.245
H -3.116 2.551 2.927
H 2.373 1.342 1.033
H 0.923 -0.040 0.739

Rotational constants (GHz): 0.393, 0.171, 0.136

NN[C@@H]1OCS[C@H]1/C=N/[C@@H](N)c1ccc(NO)c(B(O)O)c1, C11H18BN5O4S

40
NN[C@@H]1OCS[C@H]1/C=N/[C@@H](N)c1ccc(NO)c(B(O)O)c1 C11H18BN5O4S
C -2.212 2.194 -0.046
H 3.548 -2.750 -1.557
H -1.705 2.925 -2.013
C 0.106 2.540 -0.974
H 3.652 -0.290 -1.352
H -3.463 4.996 0.935
N 1.605 -4.342 -0.582
O 2.763 -4.910 -1.184
H 2.444 1.775 -0.964
C 1.721 -2.912 -0.454
N 2.635 1.841 1.097
H -2.130 -2.778 1.945
H 0.713 2.766 -1.856
H -3.298 1.276 -1.462
C 1.835 -0.133 -0.222
C 2.782 -2.216 -1.018
C 2.832 -0.831 -0.896
H -2.747 -0.476 0.605
C -1.322 3.008 -0.995
H -3.919 0.656 0.866
H 3.097 -5.493 -0.499
H 0.330 -4.730 0.894
H 2.129 1.527 1.918
H 0.864 -4.545 -1.246
C -2.698 4.235 0.825
C 0.788 -0.855 0.345
S -1.504 4.749 -0.475
C 1.919 1.376 -0.087
N -2.695 1.025 -0.689
O -0.467 -4.318 1.255
H -1.626 1.900 0.826
O -1.497 -2.226 1.479
O -3.281 3.050 0.379
H 0.008 -0.324 0.873
C 0.709 -2.247 0.257
N -3.419 0.133 0.154
B -0.455 -2.980 1.012
H -2.161 4.086 1.765
N 0.568 1.892 0.009
H 3.549 1.406 1.131

Rotational constants (GHz): 0.442, 0.138, 0.114

OCc1ccc2c(Br)c[nH]c2c1, C9H8BrNO

20
OCc1ccc2c(Br)c[nH]c2c1 C9H8BrNO
H -1.203 -2.027 -2.444
N 1.424 1.971 -0.524
C -0.103 0.072 -1.128
O -2.892 -1.210 -1.731
C -1.652 -1.861 -1.467
H 2.666 3.255 0.665
Br 2.268 1.623 3.413
H -1.107 -2.236 1.149
C 2.040 2.381 0.637
C 0.184 -0.599 1.617
H 0.291 -0.858 2.661
C 0.838 0.520 1.093
H 1.500 2.434 -1.409
C -0.745 -1.036 -0.597
H -0.226 0.330 -2.172
C 1.703 1.517 1.638
C -0.597 -1.361 0.767
H -1.822 -2.836 -1.003
H -3.252 -0.921 -0.890
C 0.685 0.840 -0.274

Rotational constants (GHz): 1.887, 0.314, 0.276

CC(C)COC(=O)[C@@H](O)C=O, C7H12O4

23
CC(C)COC(=O)[C@@H](O)C=O C7H12O4
O 0.292 -0.633 0.174
H -0.910 3.087 1.326
H 0.712 3.763 1.206
O 0.490 -1.672 -2.709
C -0.193 0.468 0.973
H -1.041 -2.978 -2.477
C 0.163 -2.851 -0.628
H 0.909 2.913 -1.198
H -0.714 2.235 -1.090
O -0.438 -4.074 -0.324
H 1.249 -2.906 -0.530
C 0.151 2.865 1.457
H -1.263 0.582 0.794
C 0.343 2.029 -0.909
H 0.645 1.203 -1.550
O -1.269 -1.986 1.072
C -0.354 -1.775 0.313
H 0.322 2.643 2.510
C -0.156 -2.459 -2.070
H -0.043 0.223 2.024
H 1.634 1.504 0.720
C 0.572 1.706 0.562
H -1.099 -3.889 0.356

Rotational constants (GHz): 1.951, 0.600, 0.481